# Calculated conformers of CO[C@H]1[C@H]2CC[C@H](CO)[C@H]2CCC[C@H]2CNCC[C@]21OC(F)(F)F (isolated molecules, atoms numbered as in the SMILES, hydrogens last, ±0.1 kcal/mol)

conformer	shape	relative energy (kcal/mol)
1	C1-O2-C3-C4 124°; C6-C7-C8-O9 67°; C7-C8-O9-H37 -177°; C18-C19-O20-C21 65°; C19-O20-C21-F22 -162°; C13 on C14 axial; O20 on C19 axial; C3 on C19 equatorial	0.00
2	C1-O2-C3-C4 123°; C6-C7-C8-O9 -58°; C7-C8-O9-H37 177°; C18-C19-O20-C21 69°; C19-O20-C21-F22 -39°; C13 on C14 axial; O20 on C19 axial; C3 on C19 equatorial	1.66
3	C1-O2-C3-C4 117°; C6-C7-C8-O9 -174°; C7-C8-O9-H37 80°; C18-C19-O20-C21 175°; C19-O20-C21-F22 155°; C13 on C14 axial; O20 on C19 axial; C3 on C19 equatorial	1.79
4	C1-O2-C3-C4 124°; C6-C7-C8-O9 65°; C7-C8-O9-H37 60°; C18-C19-O20-C21 70°; C19-O20-C21-F22 -159°; C13 on C14 axial; O20 on C19 axial; C3 on C19 equatorial	2.04
5	C1-O2-C3-C4 123°; C6-C7-C8-O9 177°; C7-C8-O9-H37 -61°; C18-C19-O20-C21 70°; C19-O20-C21-F22 -159°; C13 on C14 axial; O20 on C19 axial; C3 on C19 equatorial	2.69